Enthalpies of isomers (calculated, isolated molecules, 298.15 K):

**C13H20FNOSi (±1.1 kJ/mol)**

isomer: ΔH relative to the lowest isomer listed (kJ/mol)
CO/C(Cc1ccc(F)cc1)=N/C[Si](C)(C)C: 0.0
CO/C(Cc1ccc(F)cc1)=N\C[Si](C)(C)C: 17.9

**C7H12BrNO2 (±0.9 kJ/mol)**

CC(=O)N[C@H]1CCC[C@H](Br)O1: 0.0
CC(=O)N[C@H]1CCC[C@@H](Br)O1: 11.4

**C10H20 (±1.9 kJ/mol)**

CC(C)C/C=C/C(C)(C)C: 0.0
CCC/C=C/CC(C)(C)C: 5.3
CC(C)C/C=C/CC(C)C: 6.8
C=CC[C@H](C)CC(C)(C)C: 18.6
C=CCCCCCC(C)C: 27.4
CC(C)C[C@H](C)CC1CC1: 47.7

**C9H12O2 (±0.9 kJ/mol)**

C#C[C@H](C=C)OC/C=C/OC: 0.0
C#C[C@H](C=C)OC/C=C\OC: 9.8